Conformers of CP(C)[C@@H]1[C@@H]2SC[C@@H]2C[C@@H]1Oc1cscc1C(N)=O, calculated (gas phase, atoms numbered as in the SMILES, hydrogens last, machine-learned potential, ±0.1 kcal/mol)

conformer  shape                                                                                                  ΔE (kcal/mol)
1          C1-P2-C4-C5 -73°; C9-C10-O11-C12 78°; C10-O11-C12-C13 2°; C15-C16-C17-N18 -177°; C16-C17-N18-H36 -6°   0.00
2          C1-P2-C4-C5 84°; C9-C10-O11-C12 78°; C10-O11-C12-C13 8°; C15-C16-C17-N18 -173°; C16-C17-N18-H36 -4°    2.42
3          C1-P2-C4-C5 -47°; C9-C10-O11-C12 77°; C10-O11-C12-C13 9°; C15-C16-C17-N18 -174°; C16-C17-N18-H36 1°    2.53
4          C1-P2-C4-C5 52°; C9-C10-O11-C12 148°; C10-O11-C12-C13 1°; C15-C16-C17-N18 164°; C16-C17-N18-H36 -170°  4.41